Proton affinities, computed (gas phase, 298.15 K, machine-learned potential, ±2 kJ/mol)

**Brc1ccc2nc(-c3ccccc3)[nH]c2c1**

ion formed	atom	proton affinity (kJ/mol)
Brc1ccc2[nH+]c(-c3ccccc3)[nH]c2c1	N	963

**Brc1ccc2nc(Br)[nH]c2c1**

ion formed	atom	proton affinity (kJ/mol)
Brc1ccc2[nH+]c(Br)[nH]c2c1	N	920

**Brc1ccc2nc(Cc3ccccc3)[nH]c2c1**

ion formed	atom	proton affinity (kJ/mol)
Brc1ccc2[nH+]c(Cc3ccccc3)[nH]c2c1	N	969

**Brc1ccc2nc[nH]c2c1**

ion formed	atom	proton affinity (kJ/mol)
Brc1ccc2[nH+]c[nH]c2c1	N	936

**Brc1nc2ccc(-c3ccccc3)cc2[nH]1**

ion formed	atom	proton affinity (kJ/mol)
Brc1[nH]c2cc(-c3ccccc3)ccc2[nH+]1	N	942

**Brc1nc2ccc(Cc3ccccc3)cc2[nH]1**

ion formed	atom	proton affinity (kJ/mol)
Brc1[nH]c2cc(Cc3ccccc3)ccc2[nH+]1	N	949

**C#Cc1ccc2nc(-c3ccccc3)[nH]c2c1**

ion formed	atom	proton affinity (kJ/mol)
C#Cc1ccc2[nH+]c(-c3ccccc3)[nH]c2c1	N	969

**C#Cc1ccc2nc(Br)[nH]c2c1**

ion formed	atom	proton affinity (kJ/mol)
C#Cc1ccc2[nH+]c(Br)[nH]c2c1	N	927

**C#Cc1ccc2nc(C#N)[nH]c2c1**

ion formed	atom	proton affinity (kJ/mol)
C#Cc1ccc2[nH+]c(C#N)[nH]c2c1	N	890
C#Cc1ccc2nc(C#[NH+])[nH]c2c1	N	785

**C#Cc1ccc2nc(C(C)=O)[nH]c2c1**

ion formed	atom	proton affinity (kJ/mol)
C#Cc1ccc2[nH+]c(C(C)=O)[nH]c2c1	N	921

**C#Cc1ccc2nc(C(C)C)[nH]c2c1**

ion formed	atom	proton affinity (kJ/mol)
C#Cc1ccc2[nH+]c(C(C)C)[nH]c2c1	N	970